# Calculated geometry (isolated molecules, Å, at the energy minimum)

## C=CCOC/C=C\NC(C)=O, C8H13NO2

Rotational constants (GHz): 1.270, 0.840, 0.568

24
C=CCOC/C=C\NC(C)=O
C -1.126 2.404 -0.785
C -1.356 1.975 0.455
C -1.681 0.556 0.777
O -0.677 0.067 1.660
C -0.851 -1.311 1.962
C -0.552 -2.232 0.812
C 0.293 -1.981 -0.196
N 1.011 -0.802 -0.352
C 1.817 -0.574 -1.439
C 2.526 0.756 -1.416
O 1.963 -1.388 -2.329
H -0.904 3.441 -0.992
H -1.167 1.725 -1.627
H -1.304 2.661 1.292
H -2.655 0.479 1.273
H -1.713 -0.044 -0.136
H -1.875 -1.481 2.313
H -0.181 -1.508 2.800
H -1.048 -3.193 0.814
H 0.466 -2.695 -0.987
H 0.869 -0.077 0.333
H 2.781 1.035 -2.433
H 1.917 1.533 -0.955
H 3.447 0.655 -0.842

## C=CCOC/C=C/S, C6H10OS

Rotational constants (GHz): 4.415, 0.591, 0.552

18
C=CCOC/C=C/S
C 0.185 -3.224 0.490
C 0.893 -2.346 -0.214
C 0.810 -0.864 -0.060
O -0.124 -0.527 0.940
C -0.213 0.871 1.149
C -0.870 1.585 0.009
C -0.251 2.532 -0.699
S -0.894 3.450 -2.043
H 0.298 -4.285 0.321
H -0.515 -2.896 1.243
H 1.592 -2.688 -0.969
H 1.799 -0.464 0.205
H 0.532 -0.409 -1.018
H -0.802 0.984 2.058
H 0.783 1.293 1.330
H -1.885 1.289 -0.232
H 0.768 2.814 -0.462
H -2.107 2.886 -2.048

## C=CCOC/C=C\c1ccc(C#N)cc1, C13H13NO

Rotational constants (GHz): 1.072, 0.365, 0.313

28
C=CCOC/C=C\c1ccc(C#N)cc1
C 0.348 -1.499 1.721
C -0.243 -0.710 2.616
C 0.001 0.764 2.711
O -1.196 1.513 2.528
C -1.643 1.493 1.179
C -0.822 2.435 0.351
C -0.016 2.128 -0.674
C 0.199 0.791 -1.253
C -0.851 -0.084 -1.545
C -0.600 -1.356 -2.039
C 0.714 -1.768 -2.262
C 0.978 -3.087 -2.758
N 1.190 -4.155 -3.152
C 1.773 -0.891 -2.011
C 1.509 0.377 -1.520
H 0.154 -2.562 1.685
H 1.051 -1.098 1.000
H -0.957 -1.121 3.321
H 0.761 1.066 1.983
H 0.353 1.032 3.706
H -2.681 1.821 1.207
H -1.613 0.475 0.789
H -0.834 3.463 0.694
H 0.592 2.920 -1.097
H -1.871 0.239 -1.401
H -1.415 -2.030 -2.258
H 2.788 -1.210 -2.198
H 2.329 1.053 -1.321

## C=CCOC/C=C/c1ccc(C(F)(F)F)cc1, C13H13F3O

Rotational constants (GHz): 1.461, 0.136, 0.127

30
C=CCOC/C=C/c1ccc(C(F)(F)F)cc1
C 4.474 1.413 0.913
C 4.853 1.395 -0.362
C 3.942 1.134 -1.515
O 2.644 0.841 -1.060
C 1.750 0.649 -2.127
C 0.401 0.265 -1.618
C 0.120 0.055 -0.330
C -1.188 -0.342 0.206
C -1.259 -0.828 1.512
C -2.467 -1.235 2.066
C -3.628 -1.149 1.312
C -4.946 -1.593 1.868
F -5.901 -0.674 1.673
F -5.377 -2.720 1.281
F -4.889 -1.834 3.181
C -3.581 -0.655 0.009
C -2.374 -0.254 -0.535
H 5.186 1.610 1.700
H 3.445 1.232 1.187
H 5.887 1.580 -0.627
H 3.921 2.013 -2.173
H 4.329 0.298 -2.113
H 2.125 -0.137 -2.798
H 1.673 1.566 -2.726
H -0.358 0.143 -2.383
H 0.921 0.158 0.391
H -0.354 -0.892 2.100
H -2.505 -1.611 3.077
H -4.491 -0.576 -0.570
H -2.355 0.147 -1.539

## C=CCOC/C=C/c1ccc([N+](=O)[O-])cc1, C12H13NO3

Rotational constants (GHz): 2.403, 0.146, 0.140

29
C=CCOC/C=C/c1ccc([N+](=O)[O-])cc1
C -1.940 -3.634 -3.928
C -2.325 -2.751 -3.009
C -2.145 -1.271 -3.153
O -1.465 -0.695 -2.050
C -0.108 -1.061 -2.003
C 0.559 -0.431 -0.827
C -0.063 0.358 0.053
C 0.548 0.990 1.227
C 1.894 0.821 1.578
C 2.423 1.438 2.698
C 1.593 2.234 3.477
N 2.149 2.888 4.664
O 3.329 2.695 4.919
O 1.400 3.589 5.329
C 0.259 2.428 3.165
C -0.253 1.801 2.038
H -1.452 -3.314 -4.840
H -2.112 -4.693 -3.801
H -2.807 -3.083 -2.097
H -3.114 -0.774 -3.180
H -1.615 -1.046 -4.086
H 0.000 -2.151 -1.943
H 0.398 -0.745 -2.926
H 1.612 -0.665 -0.724
H -1.116 0.558 -0.101
H 2.539 0.201 0.973
H 3.457 1.315 2.977
H -0.353 3.056 3.794
H -1.293 1.942 1.777